Tautomeric equilibria, computed (isolated molecules, 298.15 K, ±0.02 eV):

{"tautomer_a": "C=C(O)CCC(C)N(C)C", "tautomer_b": "CC(=O)CCC(C)N(C)C", "delta_h_a_to_b_ev": -0.433, "delta_g_a_to_b_ev": -0.493, "b_at_equilibrium": ">99"}
{"tautomer_a": "CC(O)=CCC(C)N(C)C", "tautomer_b": "CC(=O)CCC(C)N(C)C", "delta_h_a_to_b_ev": -0.240, "delta_g_a_to_b_ev": -0.252, "b_at_equilibrium": ">99"}
{"tautomer_a": "CC(=O)C1=NCC(=S)C=C1", "tautomer_b": "CC(=O)c1ccc(S)cn1", "delta_h_a_to_b_ev": -1.098, "delta_g_a_to_b_ev": -1.097, "b_at_equilibrium": ">99"}
{"tautomer_a": "C=C(O)C1=NCC(=S)C=C1", "tautomer_b": "CC(=O)c1ccc(S)cn1", "delta_h_a_to_b_ev": -1.395, "delta_g_a_to_b_ev": -1.440, "b_at_equilibrium": ">99"}
{"tautomer_a": "C=C(O)C1C=CC(=S)C=N1", "tautomer_b": "CC(=O)c1ccc(S)cn1", "delta_h_a_to_b_ev": -1.726, "delta_g_a_to_b_ev": -1.764, "b_at_equilibrium": ">99"}
{"tautomer_a": "CC(=O)C1=CCC(=S)C=N1", "tautomer_b": "CC(=O)c1ccc(S)cn1", "delta_h_a_to_b_ev": -1.237, "delta_g_a_to_b_ev": -1.244, "b_at_equilibrium": ">99"}
{"tautomer_a": "N=C(O)N1CCN(Cl)CC1", "tautomer_b": "NC(=O)N1CCN(Cl)CC1", "delta_h_a_to_b_ev": -0.648, "delta_g_a_to_b_ev": -0.643, "b_at_equilibrium": ">99"}